## Tautomeric equilibria, computed (gas phase, 298.15 K, from a machine-learned potential, ±0.016 eV)

{"tautomer_a": "Oc1ccnc(S)n1", "tautomer_b": "O=C1CC=NC(S)=N1", "delta_h_a_to_b_ev": 0.937, "delta_g_a_to_b_ev": 0.905, "b_at_equilibrium": "<1"}
{"tautomer_a": "Oc1ccnc(S)n1", "tautomer_b": "O=c1ccnc(S)[nH]1", "delta_h_a_to_b_ev": 0.036, "delta_g_a_to_b_ev": 0.022, "b_at_equilibrium": 30}
{"tautomer_a": "Oc1ccnc(S)n1", "tautomer_b": "O=C1CC=NC(=S)N1", "delta_h_a_to_b_ev": 0.451, "delta_g_a_to_b_ev": 0.419, "b_at_equilibrium": "<1"}
{"tautomer_a": "Oc1ccnc(S)n1", "tautomer_b": "Oc1ccnc(=S)[nH]1", "delta_h_a_to_b_ev": 0.595, "delta_g_a_to_b_ev": 0.592, "b_at_equilibrium": "<1"}